Calculated positions (Å), relaxed molecules. Atoms in no particular order

atom,x (Å),y (Å),z (Å)
H1,2.634,0.370,0.475
C2,1.771,0.835,2.365
C3,1.649,0.334,0.957
H4,-0.023,1.022,-2.986
H5,-2.569,-0.334,-2.618
C6,-0.258,1.083,-1.932
S7,-0.161,-1.633,1.822
H8,1.254,2.189,3.880
C9,-2.088,1.059,-0.323
C10,0.975,-3.325,0.279
H11,-2.022,-0.001,-0.048
H12,-3.485,1.184,-2.550
H13,2.542,-1.972,-0.520
H14,-2.130,1.026,-3.670
C15,-2.491,0.759,-2.679
H16,2.430,0.252,2.997
H17,-1.514,1.633,0.396
C18,1.193,-1.097,0.910
C19,-0.060,-3.209,1.162
H20,-3.132,1.367,-0.274
C21,1.693,-2.105,0.134
O22,0.758,1.187,0.249
H23,-0.763,-3.967,1.463
H24,1.214,-4.237,-0.244
H25,0.467,2.477,2.226
C26,0.801,1.012,-1.113
H27,1.789,0.890,-1.540
C28,1.127,1.893,2.849
N29,-1.603,1.306,-1.669

SMILES: C=C[C@H](O/C=C\N(C)C)c1cccs1

atom,x (Å),y (Å),z (Å)
H1,1.936,1.401,0.680
C2,1.580,-1.745,1.195
H3,-1.798,0.798,0.417
C4,1.016,0.828,0.778
C5,1.330,-0.579,1.021
H6,-0.588,-1.533,-1.265
H7,0.467,1.242,1.626
H8,-2.192,-1.562,-0.366
H9,0.698,0.593,-1.354
C10,0.183,1.006,-0.490
C11,-1.175,0.391,-0.373
C12,-1.407,-0.978,-0.828
H13,1.805,-2.769,1.360
Cl14,0.002,2.760,-0.804
O15,-1.856,0.144,-1.596

SMILES: C#CC[C@H](Cl)[C@@H]1CO1

atom,x (Å),y (Å),z (Å)
C1,-2.493,0.682,2.733
O2,0.462,-0.216,-0.039
H3,3.024,-1.479,-1.119
H4,-3.582,-0.983,1.939
C5,-0.352,1.107,1.704
H6,1.453,1.653,-1.895
C7,-1.320,1.431,2.639
H8,0.562,1.676,1.620
Si9,1.849,-1.369,-2.009
C10,2.293,1.237,-2.452
H11,-1.161,2.273,3.299
C12,-1.712,-0.733,0.931
H13,-0.588,-1.192,-1.546
O14,1.975,-0.050,-2.959
H15,0.200,-2.254,-0.375
H16,-3.246,0.936,3.463
H17,-1.877,-1.574,0.275
H18,1.740,-2.532,-2.905
C19,-0.548,0.023,0.847
C20,-2.678,-0.394,1.879
H21,2.521,1.881,-3.296
C22,0.311,-1.317,-0.934
H23,3.164,1.194,-1.794

SMILES: CO[SiH2]COc1ccccc1

atom,x (Å),y (Å),z (Å)
H1,-1.947,-1.275,0.059
C2,-1.471,-1.215,-0.920
Br3,0.021,0.294,-2.801
H4,-2.088,-1.332,-2.743
C5,0.193,0.387,0.052
H6,-0.934,1.961,0.997
C7,2.209,-0.141,1.231
O8,-2.486,-1.412,-1.871
H9,0.701,2.235,2.839
C10,-0.813,0.152,-1.030
H11,1.609,-1.113,-0.584
H12,-0.703,-1.992,-0.973
C13,-0.048,1.342,1.033
C14,0.870,1.495,2.067
N15,1.985,0.773,2.180
H16,3.120,-0.716,1.331
H17,-1.574,0.929,-1.030
C18,1.356,-0.372,0.161

SMILES: OC[C@H](Br)c1ccncc1

atom,x (Å),y (Å),z (Å)
C1,2.048,-1.269,-2.256
O2,-2.206,1.422,0.369
C3,-0.175,-1.355,-0.886
C4,-0.967,0.714,0.316
H5,-1.030,-0.291,3.642
H6,2.158,-0.449,-2.962
C7,-0.463,0.587,1.756
H8,1.628,-2.132,-2.774
C9,-1.154,-0.621,-0.352
H10,-3.575,2.493,-0.623
H11,1.434,0.036,-0.632
H12,0.265,1.857,3.345
H13,-0.432,-2.323,-1.308
H14,0.465,0.011,1.687
H15,3.910,-0.821,-1.200
H16,-2.171,-0.997,-0.357
H17,-1.216,1.298,-2.220
C18,2.287,-1.918,-0.228
H19,3.873,-2.510,-1.735
H20,-1.052,2.563,2.404
H21,-2.611,2.356,-2.825
C22,-0.148,1.957,2.342
C23,1.266,-0.995,-0.946
H24,2.596,-1.644,0.779
C25,-2.658,1.947,-0.794
C26,-2.112,1.858,-2.008
H27,1.926,-2.947,-0.225
H28,-1.649,-1.170,2.244
C29,-1.442,-0.176,2.640
H30,0.578,2.494,1.729
C31,3.265,-1.674,-1.397
H32,-0.253,1.326,-0.245
H33,-2.384,0.364,2.719

SMILES: C=CO[C@H](/C=C\C1CCC1)C(C)C

atom,x (Å),y (Å),z (Å)
H1,0.133,-0.253,-0.028
H2,0.548,2.713,0.915
H3,-1.446,-2.161,-3.526
C4,0.252,-1.331,-2.457
H5,2.228,-0.714,-1.776
H6,-0.245,-1.391,-4.563
H7,0.129,-2.004,-1.600
C8,-0.377,-2.001,-3.670
H9,2.227,-2.045,-2.929
H10,-1.914,1.139,0.028
C11,0.127,-0.736,4.215
H12,-2.311,0.970,2.591
H13,-2.017,-0.737,4.344
H14,0.089,-2.970,-3.849
C15,1.234,-0.183,3.584
C16,1.743,-1.103,-2.669
C17,-0.211,1.208,2.221
C18,-0.942,1.601,-0.169
H19,1.929,1.211,2.108
H20,1.910,-0.401,-3.486
H21,-1.565,-0.308,-1.946
C22,-0.001,0.558,-0.752
H23,-1.107,2.392,-0.901
H24,0.256,-1.483,4.985
H25,0.984,0.999,-0.919
C26,1.063,0.782,2.595
C27,-1.150,-0.317,3.853
C28,-1.314,0.646,2.864
C29,-0.404,2.220,1.124
H30,-1.096,2.994,1.460
C31,-0.504,-0.074,-2.036
Br32,-0.478,1.278,-3.474
H33,2.229,-0.498,3.860

SMILES: CC(C)[C@H](Br)CCCc1ccccc1

atom,x (Å),y (Å),z (Å)
H1,-2.854,2.022,1.593
C2,1.191,-0.352,0.313
C3,1.896,-1.819,-1.437
H4,3.860,1.564,0.723
C5,2.801,1.386,0.594
H6,2.711,-2.554,1.050
C7,-3.558,1.112,-1.576
H8,-4.399,2.577,-0.258
Cl9,-4.644,1.496,-2.869
C10,-2.618,0.106,-1.748
H11,-1.318,0.400,2.610
H12,0.812,0.286,-0.490
H13,1.060,-2.620,1.703
H14,1.504,-1.087,-2.142
C15,-1.805,0.498,0.502
C16,-3.653,1.806,-0.378
C17,1.653,-2.682,0.794
H18,0.872,2.265,0.360
H19,1.723,-2.815,-1.843
H20,0.928,-0.295,2.488
H21,2.975,-1.664,-1.335
C22,-2.782,1.488,0.653
H23,-1.037,-1.009,-0.823
C24,-0.899,0.223,1.625
O25,2.549,0.055,0.585
H26,2.330,3.399,0.474
C27,-1.746,-0.200,-0.710
C28,1.937,2.395,0.463
C29,0.380,-0.165,1.563
H30,-2.578,-0.439,-2.680
N31,1.189,-1.698,-0.171
H32,1.517,-3.675,0.368

SMILES: C=CO[C@H](/C=C\c1ccc(Cl)cc1)N(C)C

atom,x (Å),y (Å),z (Å)
N1,-1.227,2.408,-0.463
C2,1.146,0.001,-1.634
C3,0.242,0.926,-1.992
O4,2.501,-1.215,-0.201
H5,1.441,-0.198,1.808
H6,1.702,-0.491,-2.420
C7,-1.749,-0.445,1.418
H8,-0.189,-1.993,1.396
H9,-2.466,-1.071,1.930
C10,0.776,-0.064,0.958
H11,-1.874,0.626,1.520
C12,-0.421,-0.972,1.113
C13,1.550,-0.461,-0.277
C14,-0.569,1.716,-1.120
H15,0.101,1.138,-3.042
H16,0.451,0.973,0.915
O17,-1.417,-0.876,0.093

SMILES: N#C/C=C\C(=O)C[C@H]1CO1